Conformers (calculated, isolated molecules, atoms numbered as in the SMILES, hydrogens last, from a machine-learned potential, ±0.4 kJ/mol):

CC(=O)[C@H]1C(=O)N[C@@H]1[C@H]1CO1

| conformer | shape | relative energy (kJ/mol) |
| --- | --- | --- |
| 1 | C1-C2-C4-C5 72°; N7-C8-C9-C10 -25° | 0.00 |
| 2 | C1-C2-C4-C5 71°; N7-C8-C9-C10 -143° | 1.90 |
| 3 | C1-C2-C4-C5 80°; N7-C8-C9-C10 108° | 4.30 |

CC(=O)[C@H]1C(=O)N[C@@H]1[C@@H]1CO1

| conformer | shape | relative energy (kJ/mol) |
| --- | --- | --- |
| 1 | C1-C2-C4-C5 71°; N7-C8-C9-C10 154° | 0.00 |
| 2 | C1-C2-C4-C5 74°; N7-C8-C9-C10 17° | 1.36 |
| 3 | C1-C2-C4-C5 80°; N7-C8-C9-C10 -67° | 8.95 |

CC(=O)[C@H]1C(=O)N[C@H]1CC(=O)O

| conformer | shape | relative energy (kJ/mol) |
| --- | --- | --- |
| 1 | C1-C2-C4-C5 60°; N7-C8-C9-C10 -65°; C8-C9-C10-O11 7°; C9-C10-O12-H21 -179° | 0.00 |
| 2 | C1-C2-C4-C5 71°; N7-C8-C9-C10 171°; C8-C9-C10-O11 11°; C9-C10-O12-H21 179° | 2.67 |
| 3 | C1-C2-C4-C5 39°; N7-C8-C9-C10 50°; C8-C9-C10-O11 13°; C9-C10-O12-H21 -178° | 6.06 |
| 4 | C1-C2-C4-C5 68°; N7-C8-C9-C10 172°; C8-C9-C10-O11 -172°; C9-C10-O12-H21 -180° | 10.62 |

CC(=O)[C@H]1C(=O)N[C@H]1CF

| conformer | shape | relative energy (kJ/mol) |
| --- | --- | --- |
| 1 | C1-C2-C4-C5 66°; N7-C8-C9-F10 -67° | 0.00 |
| 2 | C1-C2-C4-C5 24°; N7-C8-C9-F10 52° | 5.11 |
| 3 | C1-C2-C4-C5 119°; N7-C8-C9-F10 175° | 13.95 |

18
CC(=O)[C@H]1C(=O)N[C@H]1CF conformer 1, 0.00 kJ/mol
C 2.2792 0.4572 1.2006
C 0.7923 0.5334 1.0064
O 0.0082 0.6620 1.9204
C 0.3412 0.4319 -0.4296
C 0.6061 -0.9343 -1.1198
O 1.5726 -1.6258 -1.2936
N -0.7082 -1.0441 -1.4533
C -1.1456 0.1953 -0.8029
C -2.1627 -0.0287 0.2856
F -3.3197 -0.4864 -0.3449
H 2.5124 0.4166 2.2595
H 2.6717 -0.4156 0.6778
H 2.7469 1.3359 0.7541
H 0.8028 1.2332 -1.0075
H -1.2172 -1.7587 -1.9464
H -1.5335 0.9256 -1.5130
H -2.4006 0.8908 0.8124
H -1.8459 -0.7883 0.9942

18
CC(=O)[C@H]1C(=O)N[C@H]1CF conformer 2, 5.11 kJ/mol
C -1.8428 0.7554 -1.2752
C -1.4259 0.1104 0.0095
O -1.9620 0.3292 1.0737
C -0.2828 -0.8836 -0.0423
C 0.7657 -0.8347 -1.1689
O 0.7427 -0.8270 -2.3691
N 1.7852 -0.8156 -0.2515
C 0.9196 -0.6653 0.9208
C 0.9884 0.6904 1.5776
F 0.7883 1.6728 0.6187
H -2.7544 1.3240 -1.1235
H -1.0389 1.4131 -1.6082
H -1.9698 0.0049 -2.0545
H -0.7076 -1.8836 0.0488
H 2.7592 -0.5964 -0.3821
H 1.0568 -1.4417 1.6729
H 1.9688 0.8596 2.0224
H 0.2095 0.7880 2.3310

18
CC(=O)[C@H]1C(=O)N[C@H]1CF conformer 3, 13.95 kJ/mol
C 0.9822 2.4122 -0.2602
C 0.7245 0.9548 -0.5107
O 1.4550 0.2687 -1.1892
C -0.5470 0.3909 0.0933
C -1.5357 -0.1627 -0.9642
O -2.1839 0.3170 -1.8499
N -1.4098 -1.4337 -0.4724
C -0.5552 -1.0602 0.6577
C 0.7363 -1.8328 0.7392
F 1.4839 -1.2954 1.7779
H 1.8739 2.7308 -0.7897
H 1.0989 2.5829 0.8107
H 0.1198 2.9933 -0.5899
H -1.0265 1.1088 0.7546
H -1.9952 -2.2387 -0.6248
H -1.0664 -1.1039 1.6204
H 1.3091 -1.7541 -0.1789
H 0.5360 -2.8780 0.9763

CC(=O)[C@H]1C(=O)N[C@@H]1CF

| conformer | shape | relative energy (kJ/mol) |
| --- | --- | --- |
| 1 | C1-C2-C4-C5 73°; N7-C8-C9-F10 68° | 0.00 |
| 2 | C1-C2-C4-C5 80°; N7-C8-C9-F10 -170° | 4.46 |

18
CC(=O)[C@H]1C(=O)N[C@@H]1CF conformer 1, 0.00 kJ/mol
C -0.4479 2.1717 -1.6005
C -0.0578 0.7364 -1.3994
O 0.0916 -0.0490 -2.3075
C 0.0963 0.3134 0.0446
C -1.2574 0.1726 0.7964
O -2.1749 0.9090 1.0345
N -1.0011 -1.1393 1.0560
C 0.2745 -1.1896 0.3318
C 1.4538 -1.5523 1.1865
F 1.3328 -2.8747 1.5864
H -0.6168 2.3672 -2.6543
H 0.3401 2.8239 -1.2225
H -1.3464 2.3815 -1.0181
H 0.7823 0.9763 0.5733
H -1.5776 -1.8625 1.4528
H 0.2361 -1.7963 -0.5707
H 1.4896 -0.9360 2.0853
H 2.3828 -1.4523 0.6253

18
CC(=O)[C@H]1C(=O)N[C@@H]1CF conformer 2, 4.46 kJ/mol
C -0.1047 -0.6871 2.6232
C -0.7233 -0.1435 1.3685
O -1.8995 0.1171 1.2609
C 0.2307 0.0014 0.2014
C 0.4577 -1.3552 -0.5170
O 0.8494 -2.4391 -0.1858
N -0.0240 -0.8441 -1.6917
C -0.3620 0.4754 -1.1370
C 0.3792 1.5956 -1.8205
F 0.1765 2.7648 -1.1090
H 0.6353 0.0193 3.0011
H -0.8690 -0.8603 3.3735
H 0.4200 -1.6139 2.3863
H 1.1570 0.4876 0.5048
H -0.3600 -1.3294 -2.5070
H -1.4298 0.6733 -1.0699
H 1.4493 1.3876 -1.8452
H 0.0172 1.7508 -2.8369

CC(=O)[C@H]1C(=O)N[C@@H]1Oc1ccccc1

| conformer | shape | relative energy (kJ/mol) |
| --- | --- | --- |
| 1 | C1-C2-C4-C5 73°; N7-C8-O9-C10 -178°; C8-O9-C10-C11 1° | 0.00 |
| 2 | C1-C2-C4-C5 77°; N7-C8-O9-C10 76°; C8-O9-C10-C11 -1° | 3.04 |